Calculated bond dissociation enthalpies (gas phase, 298.15 K, some bonds left out, machine-learned potential, ±0.02 eV)

**NC(=O)CC=CCC=O**

bond	radicals formed	bond dissociation enthalpy (eV)
N-H	[NH]C(=O)CC=CCC=O + hydrogen atom, [H]	4.963
C-H	NC(=O)CC=[C]CC=O + hydrogen atom, [H]	4.747
C-H	NC(=O)C[C]=CCC=O + hydrogen atom, [H]	4.708
C-N	amino radical, [NH2] + O=[C]CC=CCC=O	4.380
C-C	[CH2]C(N)=O + [CH]=CCC=O	4.342
C-C	[CH]=CCC(N)=O + [CH2]C=O	4.179
C-H	NC(=O)CC=CC[C]=O + hydrogen atom, [H]	3.911
C-H	NC(=O)[CH]C=CCC=O + hydrogen atom, [H]	3.644
C-H	NC(=O)CC=C[CH]C=O + hydrogen atom, [H]	3.552
C-C	N[C]=O + [CH2]C=CCC=O	3.251
C-C	[CH2]C=CCC(N)=O + formyl radical, [CH]=O	3.051

**O=C(Br)C(=O)[N+](=O)[O-]**

bond	radicals formed	bond dissociation enthalpy (eV)
C-Br	O=[C]C(=O)[N+](=O)[O-] + bromine atom, [Br]	2.474
C-N	O=[C]C(=O)Br + O=[N+][O-]	1.810

**CC(=O)CC(=O)OCN**

bond	radicals formed	bond dissociation enthalpy (eV)
N-H	CC(=O)CC(=O)OC[NH] + hydrogen atom, [H]	4.485
C-O	CC(=O)C[C]=O + NC[O]	4.297
C-H	CC(=O)CC(=O)O[CH]N + hydrogen atom, [H]	4.196
C-H	[CH2]C(=O)CC(=O)OCN + hydrogen atom, [H]	4.189
C-H	CC(=O)[CH]C(=O)OCN + hydrogen atom, [H]	3.994
C-N	[CH2]OC(=O)CC(C)=O + amino radical, [NH2]	3.946
C-O	CC(=O)CC([O])=O + [CH2]N	3.826
C-C	methyl radical, [CH3] + NCOC(=O)C[C]=O	3.693
C-C	[CH2]C(C)=O + NCO[C]=O	3.672
C-C	acetyl radical, C[C]=O + [CH2]C(=O)OCN	3.387

**CN(C)CC(=O)OCN**

bond	radicals formed	bond dissociation enthalpy (eV)
N-H	CN(C)CC(=O)OC[NH] + hydrogen atom, [H]	4.487
C-O	CN(C)C[C]=O + NC[O]	4.209
C-H	CN(C)CC(=O)O[CH]N + hydrogen atom, [H]	4.190
C-H	[CH2]N(C)CC(=O)OCN + hydrogen atom, [H]	4.024
C-N	[CH2]OC(=O)CN(C)C + amino radical, [NH2]	3.927
C-C	[CH2]N(C)C + NCO[C]=O	3.570
C-H	CN(C)[CH]C(=O)OCN + hydrogen atom, [H]	3.532
C-N	methyl radical, [CH3] + C[N]CC(=O)OCN	3.413
C-N	C[N]C + [CH2]C(=O)OCN	3.223